# Bond dissociation enthalpy by substituent, computed (gas phase, 298.15 K, from a machine-learned potential, ±2 kJ/mol)

substituent	molecule	product	bond dissociation enthalpy (kJ/mol)
cyclopropyl	CS(=O)(=O)c1ccncc1C1CC1	CS(=O)(=O)c1c[c]ncc1C1CC1 + [H]	452
methylthio	CSc1cnccc1S(C)(=O)=O	CSc1cn[c]cc1S(C)(=O)=O + [H]	452
formyl	CS(=O)(=O)c1ccncc1C=O	CS(=O)(=O)c1c[c]ncc1C=O + [H]	453
acetoxy	CC(=O)Oc1cnccc1S(C)(=O)=O	CC(=O)Oc1cn[c]cc1S(C)(=O)=O + [H]	455
dimethylamino	CN(C)c1cnccc1S(C)(=O)=O	CN(C)c1cn[c]cc1S(C)(=O)=O + [H]	454

substituent	molecule	product	bond dissociation enthalpy (kJ/mol)
aminomethyl	NCCOc1cccc(F)c1	NCCOc1c[c]cc(F)c1 + [H]	472
cyano	N#CCOc1cccc(F)c1	N#CCOc1c[c]cc(F)c1 + [H]	474
carboxy	O=C(O)COc1cccc(F)c1	O=C(O)COc1c[c]cc(F)c1 + [H]	474
hydroxymethyl	OCCOc1cccc(F)c1	OCCOc1c[c]cc(F)c1 + [H]	473
nitro	O=[N+]([O-])COc1cccc(F)c1	O=[N+]([O-])COc1c[c]cc(F)c1 + [H]	475

substituent	molecule	product	bond dissociation enthalpy (kJ/mol)
mercapto	O=C(O)CC(=O)Nc1cccc(S)c1	[NH]C(=O)CC(=O)O + Sc1c[c]ccc1	474
tert-butyl	CC(C)(C)c1cccc(NC(=O)CC(=O)O)c1	CC(C)(C)c1c[c]ccc1 + [NH]C(=O)CC(=O)O	473
hydroxy	O=C(O)CC(=O)Nc1cccc(O)c1	[NH]C(=O)CC(=O)O + Oc1c[c]ccc1	476
nitro	O=C(O)CC(=O)Nc1cccc([N+](=O)[O-])c1	[NH]C(=O)CC(=O)O + O=[N+]([O-])c1c[c]ccc1	476
bromo	O=C(O)CC(=O)Nc1cccc(Br)c1	[NH]C(=O)CC(=O)O + Brc1c[c]ccc1	472